Calculated vibrations (isolated molecules, harmonic)

CS(=O)(=O)COC(=O)NCCO, C5H11NO5S

Vibrational wavenumbers, cm⁻¹: 48, 57, 69, 97, 112, 165, 186, 204, 242, 253, 309, 326, 361, 389, 453, 460, 491, 529, 569, 586, 687, 713, 777, 793, 849, 906, 936, 964, 972, 1015, 1074, 1099, 1122, 1153, 1187, 1249, 1263, 1269, 1305, 1333, 1354, 1381, 1397, 1408, 1431, 1450, 1462, 1466, 1482, 1512, 1548, 1826, 3052, 3062, 3078, 3084, 3105, 3137, 3162, 3170, 3177, 3638, 3795
Zero-point energy: 114.0 kcal/mol
Entropy at 298.15 K (vibrations below 60 cm^-1 counted as 60): 477.1 J/(mol K)
Rotational constants (GHz): 1.409, 0.557, 0.483

CS(=O)(=O)COC(=O)NCF, C4H8FNO4S

Vibrational wavenumbers, cm⁻¹: 31, 37, 75, 100, 107, 201, 210, 229, 268, 300, 351, 375, 456, 478, 523, 552, 613, 687, 700, 790, 797, 900, 960, 970, 1012, 1026, 1077, 1155, 1182, 1218, 1262, 1287, 1323, 1349, 1365, 1391, 1438, 1446, 1453, 1462, 1512, 1560, 1819, 3066, 3095, 3109, 3170, 3173, 3180, 3186, 3643
Zero-point energy: 88.2 kcal/mol
Entropy at 298.15 K (vibrations below 60 cm^-1 counted as 60): 454.3 J/(mol K)
Rotational constants (GHz): 2.116, 0.479, 0.462

CS(=O)(=O)COC(=O)NCc1ccccc1, C10H13NO4S

Vibrational wavenumbers, cm⁻¹: 8, 28, 36, 55, 72, 100, 161, 185, 211, 218, 249, 276, 324, 342, 359, 399, 411, 455, 482, 513, 521, 568, 618, 628, 685, 697, 713, 769, 788, 796, 832, 862, 879, 939, 954, 966, 991, 1006, 1010, 1019, 1028, 1049, 1058, 1109, 1164, 1175, 1190, 1200, 1237, 1250, 1279, 1288, 1338, 1346, 1362, 1368, 1387, 1390, 1444, 1451, 1463, 1485, 1491, 1533, 1552, 1634, 1654, 1797, 3061, 3081, 3093, 3139, 3165, 3165, 3170, 3182, 3182, 3192, 3200, 3209, 3635
Zero-point energy: 143.4 kcal/mol
Entropy at 298.15 K (vibrations below 60 cm^-1 counted as 60): 527.5 J/(mol K)
Rotational constants (GHz): 0.802, 0.288, 0.249